Conformers, computed (gas phase, atoms numbered as in the SMILES, hydrogens last, from a machine-learned potential, ±0.004 eV)

**C=C[C@H](S/C=C\Cl)c1ccc(Cl)cc1**

| conformer | shape | energy above the lowest (eV) |
| --- | --- | --- |
| 1 | C1-C2-C3-S4 -116°; C2-C3-S4-C5 60°; C3-S4-C5-C6 175°; C2-C3-C8-C9 -117° | 0.000 |
| 2 | C1-C2-C3-S4 -110°; C2-C3-S4-C5 -173°; C3-S4-C5-C6 178°; C2-C3-C8-C9 -112° | 0.021 |
| 3 | C1-C2-C3-S4 2°; C2-C3-S4-C5 -74°; C3-S4-C5-C6 169°; C2-C3-C8-C9 23° | 0.031 |
| 4 | C1-C2-C3-S4 2°; C2-C3-S4-C5 -73°; C3-S4-C5-C6 175°; C2-C3-C8-C9 21° | 0.032 |
| 5 | C1-C2-C3-S4 -116°; C2-C3-S4-C5 -74°; C3-S4-C5-C6 170°; C2-C3-C8-C9 175° | 0.050 |

**C#CCNC(=O)OCCc1ccccc1**

| conformer | shape | energy above the lowest (eV) |
| --- | --- | --- |
| 1 | C2-C3-N4-C5 -96°; C3-N4-C5-O6 -15°; N4-C5-O7-C8 177°; C5-O7-C8-C9 -81°; O7-C8-C9-C10 -179° | 0.000 |
| 2 | C2-C3-N4-C5 -176°; C3-N4-C5-O6 6°; N4-C5-O7-C8 179°; C5-O7-C8-C9 -81°; O7-C8-C9-C10 -177° | 0.010 |
| 3 | C2-C3-N4-C5 92°; C3-N4-C5-O6 16°; N4-C5-O7-C8 -174°; C5-O7-C8-C9 79°; O7-C8-C9-C10 57° | 0.012 |
| 4 | C2-C3-N4-C5 174°; C3-N4-C5-O6 -8°; N4-C5-O7-C8 178°; C5-O7-C8-C9 -180°; O7-C8-C9-C10 -180° | 0.041 |

**S[C@H]1CC=CCC1**

| conformer | shape | energy above the lowest (eV) |
| --- | --- | --- |
| 1 | H8-S1-C2-C3 -64° | 0.000 |
| 2 | H8-S1-C2-C3 -51° | 0.006 |
| 3 | H8-S1-C2-C3 176° | 0.008 |
| 4 | H8-S1-C2-C3 175° | 0.045 |

17
S[C@H]1CC=CCC1 conformer 1, 0.000 eV
S 1.3539 -2.1977 1.2200
C 0.5509 -0.9765 0.1434
C -0.9642 -0.9783 0.3067
C -1.6039 0.1480 -0.4562
C -0.9216 1.1866 -0.9422
C 0.5578 1.3584 -0.7557
C 1.1052 0.4297 0.3253
H 0.9850 -1.6312 2.3759
H 0.7994 -1.3245 -0.8628
H -1.2130 -0.8937 1.3696
H -1.3700 -1.9357 -0.0221
H -2.6746 0.0955 -0.6112
H -1.4483 1.9506 -1.5007
H 0.7779 2.3970 -0.5020
H 1.0689 1.1657 -1.7039
H 0.8028 0.7949 1.3109
H 2.1938 0.4110 0.3047

17
S[C@H]1CC=CCC1 conformer 2, 0.006 eV
S 0.7628 0.6640 -2.1655
C 1.0635 -0.3048 -0.6499
C 1.2683 0.5909 0.5692
C -0.0366 1.0832 1.1276
C -1.2186 0.5396 0.8259
C -1.3750 -0.6355 -0.0939
C -0.0423 -1.3197 -0.3748
H -0.2163 1.4278 -1.6660
H 1.9927 -0.8271 -0.8784
H 1.9048 1.4359 0.3064
H 1.8012 0.0253 1.3404
H 0.0023 1.9253 1.8072
H -2.1191 0.9625 1.2542
H -2.0743 -1.3516 0.3410
H -1.8290 -0.3057 -1.0331
H 0.2542 -1.9020 0.5026
H -0.1385 -2.0084 -1.2128

17
S[C@H]1CC=CCC1 conformer 3, 0.008 eV
S -1.7373 -2.0895 0.7148
C -0.5945 -0.9027 -0.0534
C -1.3813 0.3753 -0.3220
C -0.4730 1.5008 -0.7286
C 0.8508 1.4745 -0.5633
C 1.5763 0.3272 0.0771
C 0.6177 -0.6033 0.8155
H -0.8870 -3.1214 0.7593
H -0.2648 -1.3184 -1.0072
H -1.9380 0.6565 0.5785
H -2.1259 0.1967 -1.0992
H -0.9360 2.3688 -1.1810
H 1.4428 2.3154 -0.9029
H 2.3304 0.7089 0.7677
H 2.1244 -0.2303 -0.6887
H 1.1233 -1.5278 1.0957
H 0.2720 -0.1307 1.7376

17
S[C@H]1CC=CCC1 conformer 4, 0.045 eV
S -0.4921 -1.9079 -1.1779
C -0.6830 -0.1025 -0.9688
C -1.4960 0.1350 0.3031
C -0.6633 0.0400 1.5494
C 0.6709 0.0398 1.5479
C 1.4910 0.1383 0.2971
C 0.6573 0.6196 -0.8841
H 0.1246 -1.8567 -2.3641
H -1.2490 0.2575 -1.8258
H -2.3247 -0.5739 0.3526
H -1.9512 1.1282 0.2431
H -1.1944 -0.0284 2.4906
H 1.1994 -0.0515 2.4887
H 2.3306 0.8169 0.4564
H 1.9215 -0.8414 0.0739
H 0.4473 1.6870 -0.7663
H 1.2110 0.4998 -1.8159

**NCN(c1cncnc1)[C@H](O)[C@]12CCCC[C@H]1CCC2**

| conformer | shape | energy above the lowest (eV) |
| --- | --- | --- |
| 1 | H21-N1-C2-N3 -49°; N1-C2-N3-C4 159°; C2-N3-C4-C5 79°; C2-N3-C10-O11 -66°; N3-C10-O11-H29 167°; C10 on C12 axial; C20 on C12 equatorial; C18 on C17 axial | 0.000 |
| 2 | H21-N1-C2-N3 67°; N1-C2-N3-C4 -155°; C2-N3-C4-C5 -97°; C2-N3-C10-O11 -6°; N3-C10-O11-H29 -48°; C10 on C12 equatorial; C20 on C12 axial; C18 on C17 equatorial; hydrogen bond O11-H···N1 1.98 Å | 0.064 |
| 3 | H21-N1-C2-N3 -74°; N1-C2-N3-C4 -84°; C2-N3-C4-C5 -152°; C2-N3-C10-O11 58°; N3-C10-O11-H29 62° | 0.065 |
| 4 | H21-N1-C2-N3 -50°; N1-C2-N3-C4 -62°; C2-N3-C4-C5 154°; C2-N3-C10-O11 -138°; N3-C10-O11-H29 52°; C10 on C12 equatorial; C20 on C12 axial; C18 on C17 equatorial | 0.091 |
| 5 | H21-N1-C2-N3 -51°; N1-C2-N3-C4 -57°; C2-N3-C4-C5 -32°; C2-N3-C10-O11 -128°; N3-C10-O11-H29 -165°; C10 on C12 equatorial; C20 on C12 axial; C18 on C17 equatorial | 0.135 |

**NCN(c1cncnc1)[C@H](O)[C@@]12CCCC[C@@H]1CCC2**

| conformer | shape | energy above the lowest (eV) |
| --- | --- | --- |
| 1 | H21-N1-C2-N3 -73°; N1-C2-N3-C4 72°; C2-N3-C4-C5 -173°; C2-N3-C10-O11 25°; N3-C10-O11-H29 34°; C10 on C12 equatorial; C20 on C12 axial; C18 on C17 equatorial; hydrogen bond O11-H···N1 2.01 Å | 0.000 |
| 2 | H21-N1-C2-N3 169°; N1-C2-N3-C4 74°; C2-N3-C4-C5 7°; C2-N3-C10-O11 25°; N3-C10-O11-H29 33°; C10 on C12 axial; C20 on C12 equatorial; C18 on C17 axial; hydrogen bond O11-H···N1 1.99 Å | 0.082 |
| 3 | H21-N1-C2-N3 50°; N1-C2-N3-C4 64°; C2-N3-C4-C5 61°; C2-N3-C10-O11 -71°; N3-C10-O11-H29 -92°; C10 on C12 axial; C20 on C12 equatorial; C18 on C17 axial | 0.125 |
| 4 | H21-N1-C2-N3 -64°; N1-C2-N3-C4 -71°; C2-N3-C4-C5 177°; C2-N3-C10-O11 40°; N3-C10-O11-H29 69°; C10 on C12 equatorial; C20 on C12 axial; C18 on C17 equatorial | 0.164 |
| 5 | H21-N1-C2-N3 -77°; N1-C2-N3-C4 141°; C2-N3-C4-C5 -151°; C2-N3-C10-O11 72°; N3-C10-O11-H29 -49°; C10 on C12 axial; C20 on C12 equatorial; C18 on C17 axial; hydrogen bond O11-H···N1 2.02 Å | 0.206 |

**C[C@]1(OC(F)(F)F)CCS[C@H]2CS[C@]3(N)CCOC[C@@H]3[C@H]21**

| conformer | shape | energy above the lowest (eV) |
| --- | --- | --- |
| 1 | C1-C2-O3-C4 40°; C2-O3-C4-F5 -82°; S13-C14-N15-H32 -61°; C1 on C2 axial; O3 on C2 equatorial; C12 on C11 equatorial; C20 on C21 axial; S10 on C11 axial; N15 on C14 equatorial; C16 on C14 axial; C19 on C20 equatorial; C2 on C21 equatorial; S13 on C14 equatorial; N15 on C14 axial; C21 on C20 axial | 0.000 |
| 2 | C1-C2-O3-C4 -88°; C2-O3-C4-F5 -72°; S13-C14-N15-H32 -61°; C1 on C2 axial; O3 on C2 equatorial; C12 on C11 equatorial; C20 on C21 axial; S10 on C11 axial; N15 on C14 equatorial; C16 on C14 axial; C19 on C20 equatorial; C2 on C21 equatorial; S13 on C14 equatorial; N15 on C14 axial; C21 on C20 axial | 0.044 |
| 3 | C1-C2-O3-C4 41°; C2-O3-C4-F5 160°; S13-C14-N15-H32 70°; C1 on C2 axial; O3 on C2 equatorial; C12 on C11 equatorial; C20 on C21 axial; S10 on C11 axial; N15 on C14 equatorial; C16 on C14 axial; C19 on C20 equatorial; C2 on C21 equatorial; S13 on C14 equatorial; N15 on C14 axial; C21 on C20 axial | 0.107 |
| 4 | C1-C2-O3-C4 41°; C2-O3-C4-F5 168°; S13-C14-N15-H32 60° | 0.174 |